Bond strengths (calculated, isolated molecules, 298.15 K, some bonds left out, machine-learned potential, ±0.5 kcal/mol):

Cc1c[nH]c(S)n1:

bond: radicals formed | bond dissociation enthalpy (kcal/mol)
C-H: Cc1[c][nH]c(S)n1 + [H] | 119.9
C-C: [CH3] + Sc1n[c]c[nH]1 | 110.1
C-S: Cc1c[nH][c]n1 + [SH] | 91.4
C-H: [CH2]c1c[nH]c(S)n1 + [H] | 90.5
S-H: Cc1c[nH]c([S])n1 + [H] | 75.0

CCCOC(=O)C(O)F:

O-H: CCCOC(=O)C([O])F + [H] | 108.6
C-F: CCCOC(=O)[CH]O + [F] | 102.7
C-O: CCC[O] + O=[C]C(O)F | 102.6
C-H: [CH2]CCOC(=O)C(O)F + [H] | 102.2
C-H: C[CH]COC(=O)C(O)F + [H] | 99.2
C-H: CC[CH]OC(=O)C(O)F + [H] | 98.9
C-O: CCCOC(=O)[CH]F + [OH] | 98.0
C-H: CCCOC(=O)[C](O)F + [H] | 91.8
C-C: [CH3] + [CH2]COC(=O)C(O)F | 91.0
C-C: [CH2]C + [CH2]OC(=O)C(O)F | 90.6
C-C: CCCO[C]=O + O[CH]F | 90.5

Cc1cc(O)on1:

C-H: Cc1[c]c(O)on1 + [H] | 123.1
C-O: Cc1c[c]on1 + [OH] | 118.5
C-C: [CH3] + Oc1c[c]no1 | 109.5
C-H: [CH2]c1cc(O)on1 + [H] | 93.7
O-H: Cc1cc([O])on1 + [H] | 78.0

CON1CCNCC1:

C-H: [CH2]ON1CCNCC1 + [H] | 96.4
C-H: CON1[CH]CNCC1 + [H] | 95.5
N-H: CON1CC[N]CC1 + [H] | 94.9
C-H: CON1C[CH]NCC1 + [H] | 92.9
N-O: C[O] + C1CNCC[N]1 | 54.8
C-O: [CH3] + [O]N1CCNCC1 | 54.0

Fc1nonc1C(F)F:

C-F: [F] + FC(F)c1[c]non1 | 126.7
C-C: Fc1[c]non1 + F[CH]F | 110.1
C-F: F[CH]c1nonc1F + [F] | 108.8
C-H: F[C](F)c1nonc1F + [H] | 103.3

CC(CO)CS(C)(=O)=O:

O-H: CC(C[O])CS(C)(=O)=O + [H] | 106.7
C-H: [CH2]S(=O)(=O)CC(C)CO + [H] | 104.8
C-H: [CH2]C(CO)CS(C)(=O)=O + [H] | 102.4
C-H: CC([CH]S(C)(=O)=O)CO + [H] | 100.0
C-O: [CH2]C(C)CS(C)(=O)=O + [OH] | 97.6
C-H: CC([CH]O)CS(C)(=O)=O + [H] | 95.2
C-H: C[C](CO)CS(C)(=O)=O + [H] | 94.8
C-C: C[CH]CO + [CH2]S(C)(=O)=O | 94.2
C-C: [CH3] + CS(=O)(=O)C[CH]CO | 87.4
C-C: C[CH]CS(C)(=O)=O + [CH2]O | 85.9
C-S: [CH2]C(C)CO + C[S](=O)=O | 74.6
C-S: CC(CO)C[S](=O)=O + [CH3] | 72.0